Calculated conformers of C1CCCC(C[C@H]2C[C@H]3CNCO[C@@H]3CS2)CCC1 (gas phase, atoms numbered as in the SMILES, hydrogens last, ±0.4 kJ/mol)

{"conformer": "1", "shape": "C4-C5-C6-C7 -56°; C5-C6-C7-C8 -178°", "delta_e_kj_per_mol": 0.00}
{"conformer": "2", "shape": "C4-C5-C6-C7 90°; C5-C6-C7-C8 171°", "delta_e_kj_per_mol": 0.03}
{"conformer": "3", "shape": "C4-C5-C6-C7 59°; C5-C6-C7-C8 65°", "delta_e_kj_per_mol": 3.37}
{"conformer": "4", "shape": "C4-C5-C6-C7 75°; C5-C6-C7-C8 71°", "delta_e_kj_per_mol": 4.33}
{"conformer": "5", "shape": "C4-C5-C6-C7 138°; C5-C6-C7-C8 -73°", "delta_e_kj_per_mol": 4.86}